## Calculated bonds broken and formed (isolated molecules, 298.15 K, bond dissociation enthalpies in kcal/mol, ±0.6 kcal/mol)

C=Cc1cccc(C)c1C(=O)OC + hydrogen chloride, Cl -> vinyl chloride, C=CCl + COC(=O)c1ccccc1C
Broken: C-C in C=Cc1cccc(C)c1C(=O)OC 112.8, Cl-H in hydrogen chloride, Cl 103.0
Formed: C-Cl in vinyl chloride, C=CCl 94.6, C-H in COC(=O)c1ccccc1C 113.0
ΔH = 215.8 - 207.6 = 8.2 kcal/mol

C=Cc1cccc(C)c1C=C + hydrogen bromide, Br -> C=CBr + C=Cc1ccccc1C
Broken: C-C in C=Cc1cccc(C)c1C=C 113.1, Br-H in hydrogen bromide, Br 87.2
Formed: C-Br in C=CBr 79.8, C-H in C=Cc1ccccc1C 111.9
ΔH = 200.3 - 191.7 = 8.6 kcal/mol

C=Cc1cccc(OC)c1Cl + chloromethane, CCl -> methane, C + C=Cc1cccc(OCCl)c1Cl
Broken: H-C in C=Cc1cccc(OC)c1Cl 98.0, C-Cl in chloromethane, CCl 83.6
Formed: H-C in methane, C 104.7, C-Cl in C=Cc1cccc(OCCl)c1Cl 82.3
ΔH = 181.6 - 187.0 = -5.4 kcal/mol